Computed forces (±0.009 eV/Å), one bond to hydrogen stretched or pressed. Atoms in the order of the SMILES, hydrogens last

molecule                bond     relaxed length (Å)  length (Å)  force on H, away from its neighbour (eV/Å)  energy above the relaxed shape (eV)
N#CC[C@H](O)CC(=O)CCCO  C11–H24  1.095               1.422       -4.155                                      0.930